Calculated geometry (gas phase, Å, at the energy minimum)

17
C5H7FO3S
S -0.9178 1.2703 1.5312
C -1.3090 -1.3463 0.2313
F 2.1818 2.2602 -1.9792
C -0.1845 -1.8945 1.0822
O -0.8392 -0.2997 -0.5925
H -0.3287 1.6216 -1.9933
H 0.0890 -3.1324 2.4526
H -1.6543 -2.1277 -0.4414
C 0.0857 1.7883 -0.9996
C -0.5947 0.8871 -0.0151
H -2.1253 -1.0169 0.8709
O -0.6657 -2.7933 1.9550
C 1.5716 1.4639 -1.0242
O 0.9729 -1.6040 0.9761
H -0.0565 2.8237 -0.7064
H 2.0308 1.6773 -0.0607
H 1.7439 0.4222 -1.2869

Structure: O=C(O)COC(=S)CCF

27
C11H12O3S
H -1.0959 -1.1189 0.6823
C -1.7466 -0.3397 -1.1808
C 3.5012 -1.5958 2.4145
C 2.4958 -0.7829 2.9265
H 4.2512 -2.0119 3.0719
O -3.6637 3.0610 -2.6461
C 2.5769 -1.3239 0.2063
C 1.5351 -0.2447 2.0780
C -2.7777 2.4173 -1.8682
O -2.5124 0.4896 -0.4538
H 0.9058 0.2109 -1.1975
H 0.7575 0.3932 2.4793
H 4.3199 -2.4929 0.6441
O -1.6285 2.7323 -1.7475
H -4.1171 1.6927 -0.3796
H 0.1379 0.9987 0.1721
H 2.4622 -0.5647 3.9848
C 0.5010 0.0405 -0.1996
H -4.0350 0.6878 -1.8495
C 3.5396 -1.8651 1.0508
C -0.6847 -0.9348 -0.3110
C 1.5649 -0.5072 0.7088
H -0.3518 -1.8749 -0.7426
C -3.4595 1.2795 -1.1407
H -3.1875 3.7877 -3.0673
S -1.9015 -0.6027 -2.7793
H 2.6132 -1.5313 -0.8560

Structure: O=C(O)COC(=S)CCc1ccccc1

14
C4H5FO3S
H 1.5578 2.7275 -1.0029
C -0.8725 -0.9249 -0.4087
O -1.8953 -1.9092 1.4476
H -1.7836 -0.3454 -0.5438
H -1.7631 -2.1767 2.3658
H -0.8995 -1.8142 -1.0330
C -0.7489 -1.3404 1.0403
O 0.2669 -0.1956 -0.8207
S -0.7127 1.8943 0.4735
O 0.2273 -1.2169 1.7218
H 2.3975 1.5004 -0.0221
C 0.3648 1.0651 -0.4148
F 2.1771 1.0735 -1.9713
C 1.6842 1.6626 -0.8316

Structure: O=C(O)COC(=S)CF

16
C5H6F2O2S
H 1.9012 -1.2389 1.5583
H 0.9408 0.9906 -1.8162
C 1.3300 -0.3961 1.9417
C 0.0324 0.8362 -2.4230
H -0.5200 -1.4045 2.1480
C -0.4073 -0.5803 0.1890
H -0.6427 0.3729 2.0933
C -1.2526 0.6396 -1.6443
F 1.5314 -0.3016 3.2780
O 0.0433 0.8686 -3.6246
C -0.1526 -0.5005 1.6679
S 0.0268 -1.8465 -0.7387
O -0.9975 0.5331 -0.2425
F 1.8196 0.7398 1.3782
H -1.8736 1.5256 -1.7518
H -1.7792 -0.2381 -2.0133

Structure: O=CCOC(=S)CC(F)F